# Calculated isomers (gas phase, 298.15 K)

## C8H11NO2 (±2 kJ/mol)

isomer: relative enthalpy (kJ/mol)
COOCc1ccc(N)cc1: 345.2
C#CCC(=O)/C=C/[C@H](O)CN: 310.3
C=CC[C@](O)(C#N)C[C@@H]1CO1: 272.8
N#C[C@H]1CCCC[C@@H]1C(=O)O: 0.0

## C8H16N2O2 (±0.9 kJ/mol)

C[C@H]1CN(/C=N\O)CC[C@H]1CO: 15.5
C[C@H]1CN(/C=N\O)CC[C@@H]1CO: 11.7
C[C@H]1CN(/C=N/O)CC[C@H]1CO: 4.0
C[C@H]1CN(/C=N/O)CC[C@@H]1CO: 0.0